## Interaction energies, computed (isolated molecules, molecules kept rigid in the shapes that they have in contact, zero with the same shapes far apart, ±0.4 kJ/mol)

### N[C@@H](O)CS and pyrrole (c1cc[nH]c1), O···H

distance (Å)  interaction energy (kJ/mol)
1.64          -12
1.84          -28
2.04          -32
2.24          -30
2.44          -26
2.74          -20
3.04          -15
3.54          -9
4.04          -6
5.04          -3
6.04          -1
8.04          0

### C=CCC(C)=N and chloromethane (CCl), C···Cl

distance (Å)  interaction energy (kJ/mol)
3.09          -10
3.29          -17
3.49          -18
3.69          -17
3.89          -15
4.19          -12
4.49          -9
4.99          -6
5.49          -4
6.49          -2
7.49          -1
9.49          0

### N#CCC(=O)S and hydrogen cyanide (C#N), N···H

distance (Å)  interaction energy (kJ/mol)
1.79          -10
1.99          -19
2.19          -21
2.39          -20
2.59          -18
2.89          -14
3.19          -11
3.69          -8
4.19          -6
5.19          -3
6.19          -2
8.19          -1

### C#CCN=C=O and furan (c1ccoc1), C···C

distance (Å)  interaction energy (kJ/mol)
2.85          -10
3.05          -18
3.25          -20
3.45          -19
3.65          -17
3.95          -13
4.25          -10
4.75          -6
5.25          -4
6.25          -2
7.25          -1
9.25          0

### C=C[SiH2]CCF and furan (c1ccoc1), Si···O

distance (Å)  interaction energy (kJ/mol)
3.63          -9
3.83          -16
4.03          -17
4.23          -16
4.43          -14
4.73          -11
5.03          -8
5.53          -5
6.03          -3
7.03          -1
8.03          -1
10.03         0

### NC(=O)[C@@H](F)Cl and fluoroform (FC(F)F), O···C

distance (Å)  interaction energy (kJ/mol)
2.68          -10
2.88          -22
3.08          -24
3.28          -23
3.48          -20
3.78          -15
4.08          -12
4.58          -7
5.08          -5
6.08          -2
7.08          -1
9.08          0